Electron affinities of radicals (calculated, gas phase, 298.15 K, ±2 kJ/mol)

{"radical": "NC([CH]C(=O)O)CCO", "anion": "NC([CH-]C(=O)O)CCO", "electron_affinity_kj_per_mol": 215.1}
{"radical": "NC(CCO)CC([O])=O", "anion": "NC(CCO)CC(=O)[O-]", "electron_affinity_kj_per_mol": 368.9}
{"radical": "N#C[CH]C(=O)NCC(=O)O", "anion": "N#C[CH-]C(=O)NCC(=O)O", "electron_affinity_kj_per_mol": 327.7}
{"radical": "N#CCC(=O)[N]CC(=O)O", "anion": "N#CCC(=O)[N-]CC(=O)O", "electron_affinity_kj_per_mol": 399.5}
{"radical": "N#CCC(=O)N[CH]C(=O)O", "anion": "N#CCC(=O)N[CH-]C(=O)O", "electron_affinity_kj_per_mol": 210.8}
{"radical": "N#CCC(=O)NCC([O])=O", "anion": "N#CCC(=O)NCC(=O)[O-]", "electron_affinity_kj_per_mol": 412.8}
{"radical": "NC(c1csnn1)c1nsnc1[O]", "anion": "NC(c1csnn1)c1nsnc1[O-]", "electron_affinity_kj_per_mol": 331.6}
{"radical": "N#C[CH]NS(=O)(=O)CC(N)=O", "anion": "N#C[CH-]NS(=O)(=O)CC(N)=O", "electron_affinity_kj_per_mol": 239.6}
{"radical": "N#CC[N]S(=O)(=O)CC(N)=O", "anion": "N#CC[N-]S(=O)(=O)CC(N)=O", "electron_affinity_kj_per_mol": 391.2}
{"radical": "N#CCNS(=O)(=O)[CH]C(N)=O", "anion": "N#CCNS(=O)(=O)[CH-]C(N)=O", "electron_affinity_kj_per_mol": 323.3}
{"radical": "N#CCNS(=O)(=O)CC([NH])=O", "anion": "N#CCNS(=O)(=O)CC([NH-])=O", "electron_affinity_kj_per_mol": 394.3}
{"radical": "COC(=O)C(=O)[CH]C(=O)O", "anion": "COC(=O)C(=O)[CH-]C(=O)O", "electron_affinity_kj_per_mol": 351.5}
{"radical": "COC(=O)C(=O)CC([O])=O", "anion": "COC(=O)C(=O)CC(=O)[O-]", "electron_affinity_kj_per_mol": 395.4}